**Computed isomers (gas phase, 298.15 K)**

C15H15N (±0.3 kcal/mol)

isomer	enthalpy above the lowest of these (kcal/mol)
CC[C@@H]1C=C[C@H](c2ccc(C#N)cc2)C=C1	0.0
CC[C@@H]1C=C[C@@H](c2ccc(C#N)cc2)C=C1	0.2

C13H25NO8S (±0.3 kcal/mol)

isomer	enthalpy above the lowest of these (kcal/mol)
COC(=O)N1[C@H](S(C)(=O)=O)[C@@H](OC)O[C@]1(OC)OCC(C)(C)C	0.0
COC(=O)N1[C@H](S(C)(=O)=O)[C@@H](OC)O[C@@]1(OC)OCC(C)(C)C	0.1
COC(=O)N1[C@H](S(C)(=O)=O)[C@H](OC)O[C@@]1(OC)OCC(C)(C)C	5.8
COC(=O)N1[C@H](S(C)(=O)=O)[C@H](OC)O[C@]1(OC)OCC(C)(C)C	6.7

C7H13F3NOP (±0.6 kcal/mol)

isomer	enthalpy above the lowest of these (kcal/mol)
CP(C)N1CCC[C@H]1OC(F)(F)F	0.0
CN(CC(F)(F)F)C(=O)CP(C)C	0.1
CN(/C=C/OC(F)(F)F)CP(C)C	33.9